## Bond dissociation enthalpies, computed (isolated molecules, 298.15 K, from a machine-learned potential, ±0.03 eV)

### CN(C)CC(=O)Nc1cccc(C#N)c1

| bond | radicals formed | bond dissociation enthalpy (eV) |
| --- | --- | --- |
| C-C | CN(C)CC(=O)Nc1c[c]ccc1 + [C]#N | 5.801 |
| C-N | CN(C)CC([NH])=O + N#Cc1c[c]ccc1 | 5.014 |
| C-H | CN(C)CC(=O)Nc1cc[c]c(C#N)c1 + hydrogen atom, [H] | 4.996 |
| C-H | CN(C)CC(=O)Nc1[c]c(C#N)ccc1 + hydrogen atom, [H] | 4.989 |
| C-H | CN(C)CC(=O)Nc1[c]ccc(C#N)c1 + hydrogen atom, [H] | 4.938 |
| C-H | CN(C)CC(=O)Nc1c[c]cc(C#N)c1 + hydrogen atom, [H] | 4.910 |
| N-H | CN(C)CC(=O)[N]c1cccc(C#N)c1 + hydrogen atom, [H] | 4.493 |
| C-H | [CH2]N(C)CC(=O)Nc1cccc(C#N)c1 + hydrogen atom, [H] | 4.088 |
| C-H | CN(C)[CH]C(=O)Nc1cccc(C#N)c1 + hydrogen atom, [H] | 3.883 |
| C-N | CN(C)C[C]=O + N#Cc1cccc([NH])c1 | 3.791 |
| C-C | [CH2]N(C)C + N#Cc1cccc(N[C]=O)c1 | 3.612 |
| C-N | C[N]C + [CH2]C(=O)Nc1cccc(C#N)c1 | 3.427 |
| C-N | methyl radical, [CH3] + C[N]CC(=O)Nc1cccc(C#N)c1 | 3.399 |

### CN(C)CC(=O)Nc1cccc(C(C)(C)C)c1

| bond | radicals formed | bond dissociation enthalpy (eV) |
| --- | --- | --- |
| C-N | CN(C)CC([NH])=O + CC(C)(C)c1c[c]ccc1 | 4.984 |
| C-H | CN(C)CC(=O)Nc1[c]ccc(C(C)(C)C)c1 + hydrogen atom, [H] | 4.919 |
| C-H | CN(C)CC(=O)Nc1c[c]cc(C(C)(C)C)c1 + hydrogen atom, [H] | 4.874 |
| C-H | CN(C)CC(=O)Nc1cc[c]c(C(C)(C)C)c1 + hydrogen atom, [H] | 4.858 |
| C-H | CN(C)CC(=O)Nc1[c]c(C(C)(C)C)ccc1 + hydrogen atom, [H] | 4.852 |
| C-H | [CH2]C(C)(C)c1cccc(NC(=O)CN(C)C)c1 + hydrogen atom, [H] | 4.447 |
| N-H | CN(C)CC(=O)[N]c1cccc(C(C)(C)C)c1 + hydrogen atom, [H] | 4.347 |
| C-C | CN(C)CC(=O)Nc1c[c]ccc1 + tert-butyl radical, C[C](C)C | 4.277 |
| C-H | [CH2]N(C)CC(=O)Nc1cccc(C(C)(C)C)c1 + hydrogen atom, [H] | 4.043 |
| C-H | CN(C)[CH]C(=O)Nc1cccc(C(C)(C)C)c1 + hydrogen atom, [H] | 3.896 |
| C-N | CN(C)C[C]=O + CC(C)(C)c1cccc([NH])c1 | 3.719 |
| C-C | [CH2]N(C)C + CC(C)(C)c1cccc(N[C]=O)c1 | 3.554 |
| C-N | C[N]C + [CH2]C(=O)Nc1cccc(C(C)(C)C)c1 | 3.405 |
| C-N | methyl radical, [CH3] + C[N]CC(=O)Nc1cccc(C(C)(C)C)c1 | 3.393 |
| C-C | C[C](C)c1cccc(NC(=O)CN(C)C)c1 + methyl radical, [CH3] | 3.300 |

### CN(C)CC(=O)Nc1cccc(C(F)(F)F)c1

| bond | radicals formed | bond dissociation enthalpy (eV) |
| --- | --- | --- |
| C-F | CN(C)CC(=O)Nc1cccc([C](F)F)c1 + fluorine atom, [F] | 5.185 |
| C-N | CN(C)CC([NH])=O + FC(F)(F)c1c[c]ccc1 | 5.009 |
| C-H | CN(C)CC(=O)Nc1cc[c]c(C(F)(F)F)c1 + hydrogen atom, [H] | 4.981 |
| C-H | CN(C)CC(=O)Nc1[c]c(C(F)(F)F)ccc1 + hydrogen atom, [H] | 4.973 |
| C-H | CN(C)CC(=O)Nc1[c]ccc(C(F)(F)F)c1 + hydrogen atom, [H] | 4.935 |
| C-H | CN(C)CC(=O)Nc1c[c]cc(C(F)(F)F)c1 + hydrogen atom, [H] | 4.906 |
| C-C | CN(C)CC(=O)Nc1c[c]ccc1 + F[C](F)F | 4.796 |
| N-H | CN(C)CC(=O)[N]c1cccc(C(F)(F)F)c1 + hydrogen atom, [H] | 4.451 |
| C-H | [CH2]N(C)CC(=O)Nc1cccc(C(F)(F)F)c1 + hydrogen atom, [H] | 4.096 |
| C-N | CN(C)C[C]=O + [NH]c1cccc(C(F)(F)F)c1 | 3.771 |
| C-H | CN(C)[CH]C(=O)Nc1cccc(C(F)(F)F)c1 + hydrogen atom, [H] | 3.741 |
| C-C | [CH2]N(C)C + O=[C]Nc1cccc(C(F)(F)F)c1 | 3.596 |
| C-N | C[N]C + [CH2]C(=O)Nc1cccc(C(F)(F)F)c1 | 3.422 |
| C-N | methyl radical, [CH3] + C[N]CC(=O)Nc1cccc(C(F)(F)F)c1 | 3.398 |

### CN(C)CC(=O)Nc1cccc(CN)c1

| bond | radicals formed | bond dissociation enthalpy (eV) |
| --- | --- | --- |
| C-N | CN(C)CC([NH])=O + NCc1c[c]ccc1 | 4.984 |
| C-H | CN(C)CC(=O)Nc1[c]ccc(CN)c1 + hydrogen atom, [H] | 4.920 |
| C-H | CN(C)CC(=O)Nc1cc[c]c(CN)c1 + hydrogen atom, [H] | 4.909 |
| C-H | CN(C)CC(=O)Nc1[c]c(CN)ccc1 + hydrogen atom, [H] | 4.895 |
| C-H | CN(C)CC(=O)Nc1c[c]cc(CN)c1 + hydrogen atom, [H] | 4.876 |
| N-H | CN(C)CC(=O)[N]c1cccc(CN)c1 + hydrogen atom, [H] | 4.360 |
| N-H | CN(C)CC(=O)Nc1cccc(C[NH])c1 + hydrogen atom, [H] | 4.353 |
| C-C | CN(C)CC(=O)Nc1c[c]ccc1 + [CH2]N | 4.134 |
| C-H | [CH2]N(C)CC(=O)Nc1cccc(CN)c1 + hydrogen atom, [H] | 4.069 |
| C-H | CN(C)[CH]C(=O)Nc1cccc(CN)c1 + hydrogen atom, [H] | 3.759 |
| C-N | CN(C)C[C]=O + [NH]c1cccc(CN)c1 | 3.712 |
| C-C | [CH2]N(C)C + NCc1cccc(N[C]=O)c1 | 3.544 |
| C-H | CN(C)CC(=O)Nc1cccc([CH]N)c1 + hydrogen atom, [H] | 3.486 |
| C-N | C[N]C + [CH2]C(=O)Nc1cccc(CN)c1 | 3.399 |
| C-N | methyl radical, [CH3] + C[N]CC(=O)Nc1cccc(CN)c1 | 3.396 |
| C-N | [CH2]c1cccc(NC(=O)CN(C)C)c1 + amino radical, [NH2] | 3.186 |